Conformers (calculated, isolated molecules, atoms numbered as in the SMILES, hydrogens last, machine-learned potential, ±0.1 kcal/mol):

CC(=O)O[C@@H](CC(F)F)OC(F)(F)F:

conformer	shape	energy above the lowest (kcal/mol)
1	C1-C2-O4-C5 175°; C2-O4-C5-C6 98°; O4-C5-C6-C7 178°; C5-C6-C7-F8 177°; O4-C5-O10-C11 90°	0.00
2	C1-C2-O4-C5 179°; C2-O4-C5-C6 100°; O4-C5-C6-C7 -64°; C5-C6-C7-F8 74°; O4-C5-O10-C11 91°	0.15
3	C1-C2-O4-C5 -179°; C2-O4-C5-C6 82°; O4-C5-C6-C7 53°; C5-C6-C7-F8 166°; O4-C5-O10-C11 92°	0.69
4	C1-C2-O4-C5 179°; C2-O4-C5-C6 131°; O4-C5-C6-C7 -73°; C5-C6-C7-F8 62°; O4-C5-O10-C11 85°	0.84
5	C1-C2-O4-C5 176°; C2-O4-C5-C6 89°; O4-C5-C6-C7 -167°; C5-C6-C7-F8 175°; O4-C5-O10-C11 94°	1.45

CN(C)c1nc[nH]c1NC(=O)C1(OC(F)(F)F)OCCCO1:

conformer	shape	energy above the lowest (kcal/mol)
1	C1-N2-C4-N5 -61°; N7-C8-N9-C10 3°; C8-N9-C10-O11 -1°; N9-C10-C12-O13 54°; C10-C12-O13-C14 69°; C10 on C12 equatorial; O13 on C12 axial; hydrogen bond N7-H···O11 2.12 Å	0.00
2	C1-N2-C4-N5 63°; N7-C8-N9-C10 0°; C8-N9-C10-O11 0°; N9-C10-C12-O13 -138°; C10-C12-O13-C14 76°; hydrogen bond N7-H···O11 2.11 Å	1.39
3	C1-N2-C4-N5 48°; N7-C8-N9-C10 4°; C8-N9-C10-O11 0°; N9-C10-C12-O13 -136°; C10-C12-O13-C14 69°; C10 on C12 equatorial; O13 on C12 axial; hydrogen bond N7-H···O11 2.02 Å	1.70
4	C1-N2-C4-N5 65°; N7-C8-N9-C10 -1°; C8-N9-C10-O11 0°; N9-C10-C12-O13 35°; C10-C12-O13-C14 81°; hydrogen bond N7-H···O11 2.13 Å	2.11
5	C1-N2-C4-N5 -65°; N7-C8-N9-C10 3°; C8-N9-C10-O11 -2°; N9-C10-C12-O13 -135°; C10-C12-O13-C14 74°; hydrogen bond N7-H···O11 2.11 Å	2.36

CC(=O)O[C@@H](CN)COc1ccccc1:

conformer	shape	energy above the lowest (kcal/mol)
1	C1-C2-O4-C5 177°; C2-O4-C5-C6 90°; O4-C5-C6-N7 65°; C5-C6-N7-H22 179°; O4-C5-C8-O9 73°	0.00
2	C1-C2-O4-C5 180°; C2-O4-C5-C6 157°; O4-C5-C6-N7 -63°; C5-C6-N7-H22 -58°; O4-C5-C8-O9 -64°	0.03
3	C1-C2-O4-C5 -179°; C2-O4-C5-C6 154°; O4-C5-C6-N7 -63°; C5-C6-N7-H22 70°; O4-C5-C8-O9 -179°	0.24
4	C1-C2-O4-C5 180°; C2-O4-C5-C6 83°; O4-C5-C6-N7 -171°; C5-C6-N7-H22 80°; O4-C5-C8-O9 -64°	0.26
5	C1-C2-O4-C5 -179°; C2-O4-C5-C6 155°; O4-C5-C6-N7 -169°; C5-C6-N7-H22 -55°; O4-C5-C8-O9 -179°	0.29